Conformers, computed (isolated molecules, atoms numbered as in the SMILES, hydrogens last, ±0.004 eV)

NN[C@@]1(CO)[C@@H](S(N)(=O)=O)N[C@]1(C=O)[C@@H](S)/C(C=O)=C/C(=O)O:

conformer  shape                                                                                                                         energy above the lowest (eV)
1          H24-N1-N2-C3 -92°; N1-N2-C3-C4 62°; N2-C3-C4-O5 167°; C3-C4-O5-H29 114°; C3-C6-S7-N8 -177°; hydrogen bond O5-H···O19 1.90 Å   0.000
2          H24-N1-N2-C3 -148°; N1-N2-C3-C4 -14°; N2-C3-C4-O5 71°; C3-C4-O5-H29 -62°; C3-C6-S7-N8 43°; hydrogen bond N2-H···O14 2.14 Å    0.137
3          H24-N1-N2-C3 -102°; N1-N2-C3-C4 51°; N2-C3-C4-O5 57°; C3-C4-O5-H29 177°; C3-C6-S7-N8 56°; hydrogen bond N2-H···O10 2.29 Å     0.145
4          H24-N1-N2-C3 -132°; N1-N2-C3-C4 167°; N2-C3-C4-O5 -61°; C3-C4-O5-H29 165°; C3-C6-S7-N8 -179°; hydrogen bond N1-H···O9 2.14 Å  0.208
5          H24-N1-N2-C3 143°; N1-N2-C3-C4 65°; N2-C3-C4-O5 48°; C3-C4-O5-H29 48°; C3-C6-S7-N8 -52°; hydrogen bond N2-H···O9 2.21 Å       0.233

NN[C@@]1(COc2nnon2)CCCc2[nH]ncc2S[C@@H]1N:

conformer  shape                                                                                                                      energy above the lowest (eV)
1          H22-N1-N2-C3 150°; N1-N2-C3-C4 46°; N2-C3-C4-O5 49°; C3-C4-O5-C6 177°; C4-O5-C6-N7 179°                                    0.000
2          H22-N1-N2-C3 -146°; N1-N2-C3-C4 -45°; N2-C3-C4-O5 -47°; C3-C4-O5-C6 177°; C4-O5-C6-N7 0°; hydrogen bond N2-H···N21 2.22 Å  0.033
3          H22-N1-N2-C3 -153°; N1-N2-C3-C4 -174°; N2-C3-C4-O5 72°; C3-C4-O5-C6 -179°; C4-O5-C6-N7 -5°                                 0.067
4          H22-N1-N2-C3 87°; N1-N2-C3-C4 -175°; N2-C3-C4-O5 65°; C3-C4-O5-C6 179°; C4-O5-C6-N7 178°                                   0.103
5          H22-N1-N2-C3 -156°; N1-N2-C3-C4 49°; N2-C3-C4-O5 69°; C3-C4-O5-C6 -177°; C4-O5-C6-N7 178°                                  0.106

NN[C@@]1(Cc2nnn[nH]2)C[C@@H]1Cl:

conformer  shape                                                                   energy above the lowest (eV)
1          H13-N1-N2-C3 92°; N1-N2-C3-C4 -54°; N2-C3-C4-C5 -56°; C3-C4-C5-N6 90°   0.000
2          H13-N1-N2-C3 149°; N1-N2-C3-C4 70°; N2-C3-C4-C5 -59°; C3-C4-C5-N6 105°  0.045
3          H13-N1-N2-C3 149°; N1-N2-C3-C4 49°; N2-C3-C4-C5 57°; C3-C4-C5-N6 -65°   0.071
4          H13-N1-N2-C3 45°; N1-N2-C3-C4 46°; N2-C3-C4-C5 49°; C3-C4-C5-N6 106°    0.132
5          H13-N1-N2-C3 86°; N1-N2-C3-C4 90°; N2-C3-C4-C5 -79°; C3-C4-C5-N6 -155°  0.145

NN[C@@]1(Cc2nnn[nH]2)C[C@H]1Cl:

conformer  shape                                                                     energy above the lowest (eV)
1          H13-N1-N2-C3 86°; N1-N2-C3-C4 76°; N2-C3-C4-C5 -91°; C3-C4-C5-N6 -132°    0.000
2          H13-N1-N2-C3 161°; N1-N2-C3-C4 -96°; N2-C3-C4-C5 81°; C3-C4-C5-N6 151°    0.039
3          H13-N1-N2-C3 160°; N1-N2-C3-C4 -75°; N2-C3-C4-C5 -67°; C3-C4-C5-N6 -137°  0.056

NN[C@@]1(Cl)C[C@H](F)C[C@@H]1C(=O)O:

conformer  shape                                                                                                            energy above the lowest (eV)
1          H13-N1-N2-C3 -79°; N1-N2-C3-Cl4 -58°; C8-C9-C10-O11 -168°; C9-C10-O12-H22 179°; hydrogen bond N2-H···O11 2.21 Å  0.000
2          H13-N1-N2-C3 82°; N1-N2-C3-Cl4 -64°; C8-C9-C10-O11 5°; C9-C10-O12-H22 179°                                       0.017
3          H13-N1-N2-C3 81°; N1-N2-C3-Cl4 -63°; C8-C9-C10-O11 -40°; C9-C10-O12-H22 178°                                     0.083
4          H13-N1-N2-C3 -84°; N1-N2-C3-Cl4 -57°; C8-C9-C10-O11 128°; C9-C10-O12-H22 -179°                                   0.097
5          H13-N1-N2-C3 81°; N1-N2-C3-Cl4 -63°; C8-C9-C10-O11 127°; C9-C10-O12-H22 -179°                                    0.108

NN[C@@]1(Cl)CCNC[C@]1(F)Sc1cnc(O)[nH]1:

conformer  shape                                                                                                                                                                             energy above the lowest (eV)
1          H18-N1-N2-C3 -82°; N1-N2-C3-Cl4 -59°; C8-C9-S11-C12 69°; C9-S11-C12-C13 -109°; N14-C15-O16-H29 0°; N2 on C3 equatorial; Cl4 on C3 axial; F10 on C9 axial; S11 on C9 equatorial    0.000
2          H18-N1-N2-C3 85°; N1-N2-C3-Cl4 -62°; C8-C9-S11-C12 68°; C9-S11-C12-C13 -110°; N14-C15-O16-H29 0°; N2 on C3 equatorial; Cl4 on C3 axial; F10 on C9 axial; S11 on C9 equatorial     0.010
3          H18-N1-N2-C3 -78°; N1-N2-C3-Cl4 -171°; C8-C9-S11-C12 155°; C9-S11-C12-C13 -107°; N14-C15-O16-H29 1°; N2 on C3 equatorial; Cl4 on C3 axial; F10 on C9 axial; S11 on C9 equatorial  0.226
4          H18-N1-N2-C3 6°; N1-N2-C3-Cl4 50°; C8-C9-S11-C12 128°; C9-S11-C12-C13 -105°; N14-C15-O16-H29 0°; N2 on C3 equatorial; Cl4 on C3 axial; F10 on C9 axial; S11 on C9 equatorial      0.243
5          H18-N1-N2-C3 -87°; N1-N2-C3-Cl4 52°; C8-C9-S11-C12 -26°; C9-S11-C12-C13 105°; N14-C15-O16-H29 0°; N2 on C3 equatorial; Cl4 on C3 axial; F10 on C9 axial; S11 on C9 equatorial     0.271